# Reaction energies (computed, isolated molecules, 298.15 K, from a machine-learned potential, ±1.3 kJ/mol)

reaction: type | reaction enthalpy (kJ/mol) | Gibbs energy of reaction (kJ/mol) | log10 K
- C=CO = C#CO + [H][H]: reverse of the hydrogenation of the C#C bond to C=C | 217.1 | 180.5 | -31.6